**Calculated bonds broken and formed (isolated molecules, 298.15 K, bond dissociation enthalpies in kJ/mol, machine-learned potential, ±2 kJ/mol)**

C=CC=CC=CP(C)C + O → C=CO + C=CC=CP(C)C; broken C-C in C=CC=CC=CP(C)C 493, O-H in O 496; formed C-O in C=CO 459, C-H in C=CC=CP(C)C 468; ΔH 989 - 927 = 62 kJ/mol